Electron affinities of radicals (computed, gas phase, 298.15 K, ±0.02 eV)

| radical | anion | electron affinity (eV) |
| --- | --- | --- |
| CCCOC(=O)[CH]SC | CCCOC(=O)[CH-]SC | 1.761 |
| COC(=O)c1c([NH])cccc1N(C)C | COC(=O)c1c([NH-])cccc1N(C)C | 2.034 |